**Computed bond dissociation enthalpy by substituent (isolated molecules, 298.15 K, ±0.5 kcal/mol)**

substituent	molecule	product	bond dissociation enthalpy (kcal/mol)
methyl	CCNC(=O)C(N)Cl	CC[N]C(=O)C(N)Cl + [H]	107.4
H	CNC(=O)C(N)Cl	C[N]C(=O)C(N)Cl + [H]	107.6
cyano	N#CCNC(=O)C(N)Cl	N#CC[N]C(=O)C(N)Cl + [H]	108.7
phenyl	NC(Cl)C(=O)NCc1ccccc1	NC(Cl)C(=O)[N]Cc1ccccc1 + [H]	108.7
trifluoromethyl	NC(Cl)C(=O)NCC(F)(F)F	NC(Cl)C(=O)[N]CC(F)(F)F + [H]	109.1
chloro	NC(Cl)C(=O)NCCl	NC(Cl)C(=O)[N]CCl + [H]	109.9
aminomethyl	NCCNC(=O)C(N)Cl	NCC[N]C(=O)C(N)Cl + [H]	111.1
methoxycarbonyl	COC(=O)CNC(=O)C(N)Cl	COC(=O)C[N]C(=O)C(N)Cl + [H]	111.4

substituent	molecule	product	bond dissociation enthalpy (kcal/mol)
hydroxy	NC(O)CO	NC([O])CO + [H]	105.5
2-oxopropyl	CC(=O)CCC(N)O	CC(=O)CCC(N)[O] + [H]	105.8
cyclopropyl	NC(O)CC1CC1	NC([O])CC1CC1 + [H]	106.2
cyanomethyl	N#CCCC(N)O	N#CCCC(N)[O] + [H]	107.1
cyano	N#CCC(N)O	N#CCC(N)[O] + [H]	107.5
mercapto	NC(O)CS	NC([O])CS + [H]	107.9
carbamoyl	NC(=O)CC(N)O	NC(=O)CC(N)[O] + [H]	108.1
acetyl	CC(=O)CC(N)O	CC(=O)CC(N)[O] + [H]	108.2

substituent	molecule	product	bond dissociation enthalpy (kcal/mol)
H	C=C(C)CC(C)OC(C)=O	C=C(C)C[CH]C + CC([O])=O	91.0
cyclobutyl	C=C(C)CC(C)OC(=O)CC1CCC1	C=C(C)C[CH]C + [O]C(=O)CC1CCC1	91.3
propargyl	C#CCCC(=O)OC(C)CC(=C)C	C#CCCC([O])=O + C=C(C)C[CH]C	91.9
fluoromethyl	C=C(C)CC(C)OC(=O)CCF	C=C(C)C[CH]C + [O]C(=O)CCF	91.9
bromo	C=C(C)CC(C)OC(=O)CBr	C=C(C)C[CH]C + [O]C(=O)CBr	92.0
4-cyanophenyl	C=C(C)CC(C)OC(=O)Cc1ccc(C#N)cc1	C=C(C)C[CH]C + N#Cc1ccc(CC([O])=O)cc1	92.8
4-chlorophenyl	C=C(C)CC(C)OC(=O)Cc1ccc(Cl)cc1	C=C(C)C[CH]C + [O]C(=O)Cc1ccc(Cl)cc1	93.2
difluoromethyl	C=C(C)CC(C)OC(=O)CC(F)F	C=C(C)C[CH]C + [O]C(=O)CC(F)F	94.0